**Isomers, computed (isolated molecules, 298.15 K, from a machine-learned potential, ±0.9 kJ/mol)**

**C4H3FN2O2**

{"isomer": "N#CCC(=O)O/N=C\\F", "delta_h_relative_to_the_lowest_isomer_listed_kj_per_mol": 0.0}
{"isomer": "N#CCC(=O)O/N=C/F", "delta_h_relative_to_the_lowest_isomer_listed_kj_per_mol": 4.3}

**C9H16O2S**

{"isomer": "C=C[C@@H]1CC[C@@H](S(C)(=O)=O)CC1", "delta_h_relative_to_the_lowest_isomer_listed_kj_per_mol": 0.0}
{"isomer": "C=C[C@@H]1CC[C@H](S(C)(=O)=O)CC1", "delta_h_relative_to_the_lowest_isomer_listed_kj_per_mol": 6.5}

**C6H9NO3**

{"isomer": "O=[N+]([O-])/C=C/[C@H]1C[C@H]1CO", "delta_h_relative_to_the_lowest_isomer_listed_kj_per_mol": 0.0}
{"isomer": "O=[N+]([O-])/C=C\\[C@H]1C[C@@H]1CO", "delta_h_relative_to_the_lowest_isomer_listed_kj_per_mol": 0.7}
{"isomer": "O=[N+]([O-])/C=C/[C@H]1C[C@@H]1CO", "delta_h_relative_to_the_lowest_isomer_listed_kj_per_mol": 4.8}
{"isomer": "O=[N+]([O-])/C=C\\[C@H]1C[C@H]1CO", "delta_h_relative_to_the_lowest_isomer_listed_kj_per_mol": 9.2}

**C10H16O3**

{"isomer": "COC(=O)[C@H]1CC[C@@H](C(C)C)C1=O", "delta_h_relative_to_the_lowest_isomer_listed_kj_per_mol": 0.0}
{"isomer": "COC(=O)[C@H]1CC[C@H](C(C)C)C1=O", "delta_h_relative_to_the_lowest_isomer_listed_kj_per_mol": 1.9}

**C21H19NS**

{"isomer": "C(=N\\c1csc2c1CC2)/c1ccc2ccc3c(c2c1)CCCC3", "delta_h_relative_to_the_lowest_isomer_listed_kj_per_mol": 0.0}
{"isomer": "C(=N/c1csc2c1CC2)/c1ccc2ccc3c(c2c1)CCCC3", "delta_h_relative_to_the_lowest_isomer_listed_kj_per_mol": 17.1}

**C6H11FO2S**

{"isomer": "CC(=O)C[C@H](F)C[S@@](C)=O", "delta_h_relative_to_the_lowest_isomer_listed_kj_per_mol": 0.0}
{"isomer": "CC(=O)C[C@H](F)C[S@](C)=O", "delta_h_relative_to_the_lowest_isomer_listed_kj_per_mol": 3.9}

**C6H10ClNO**

{"isomer": "O/N=C(\\Cl)CC1CCC1", "delta_h_relative_to_the_lowest_isomer_listed_kj_per_mol": 0.0}
{"isomer": "O/N=C(/Cl)CC1CCC1", "delta_h_relative_to_the_lowest_isomer_listed_kj_per_mol": 9.7}

**C18H20N2**

{"isomer": "C(=N\\[C@H]1C[C@H]2CCN[C@H]2C1)/c1cccc2ccccc12", "delta_h_relative_to_the_lowest_isomer_listed_kj_per_mol": 0.0}
{"isomer": "C(=N/[C@H]1C[C@@H]2CCN[C@@H]2C1)/c1cccc2ccccc12", "delta_h_relative_to_the_lowest_isomer_listed_kj_per_mol": 15.9}
{"isomer": "C(=N/[C@H]1C[C@H]2CCN[C@H]2C1)/c1cccc2ccccc12", "delta_h_relative_to_the_lowest_isomer_listed_kj_per_mol": 16.8}
{"isomer": "C(=N/[C@H]1C[C@@H]2CCN[C@H]2C1)/c1cccc2ccccc12", "delta_h_relative_to_the_lowest_isomer_listed_kj_per_mol": 61.8}